## Computed isomers of C9H14 (isolated molecules, 298.15 K, ±0.19 kcal/mol)

isomer: ΔH relative to the lowest isomer listed (kcal/mol)
C#C[C@@H]1CC[C@H](C)CC1: 0.2
C#C[C@@H]1CC[C@@H](C)CC1: 0.0